Proton affinities of C=CCC(C=C)NC=CCO, computed (gas phase, 298.15 K, machine-learned potential, ±0.5 kcal/mol):

ion formed: atom, proton affinity (kcal/mol)
C=CCC(C=C)[NH2+]C=CCO: N, 229.3